## Reaction enthalpies from bond strengths (calculated, gas phase, 298.15 K, bond dissociation enthalpies in kJ/mol, ±2 kJ/mol)

C=C(C)C1COO1 + ClCl (chlorine) → Cl (hydrogen chloride) + C=C(CCl)C1COO1: ΔH -114.9 kJ/mol
  broken: H-C in C=C(C)C1COO1 371.5, Cl-Cl in ClCl (chlorine) 242.0
  formed: H-Cl in Cl (hydrogen chloride) 431.1, C-Cl in C=C(CCl)C1COO1 297.3

C=CCC1COO1 + Cl (hydrogen chloride) → C=CCCl + C1COO1: ΔH 51.0 kJ/mol
  broken: C-C in C=CCC1COO1 310.8, Cl-H in Cl (hydrogen chloride) 431.1
  formed: C-Cl in C=CCCl 290.4, C-H in C1COO1 400.5